A distorted molecule, calculated positions (nm) and forces (kJ/mol/nm, ±9). Atoms in the order of the SMILES, hydrogens last

OOC/C=C\Br

Energy above the relaxed shape: 338.8 kJ/mol

Positions:
O1 -0.1844 0.0058 0.0652
O2 -0.0707 -0.0298 0.1674
C3 0.0287 -0.0592 0.0544
C4 0.0533 0.0882 -0.0136
C5 0.0790 0.0646 -0.1481
Br6 0.0864 -0.0842 -0.2480
H7 -0.2481 -0.0778 0.0999
H8 0.0107 -0.1429 0.0071
H9 0.1196 -0.0840 0.1338
H10 0.0545 0.1583 0.0413
H11 0.0765 0.1543 -0.2032

Forces:
O1 -2385 -3615 2975
O2 -44 -381 -3749
C3 3390 6853 8059
C4 246 -15806 -9037
C5 -991 3888 3505
Br6 15 -1384 -561
H7 2129 3332 -1523
H8 -1419 -3466 -2814
H9 -1524 528 -2169
H10 20 9346 6489
H11 563 703 -1177